Dissociation curves of C[Si](C)(C)C=S and formaldehyde (C=O), S···C, calculated (isolated molecules, molecules kept rigid in the shapes that they have in contact, zero with the same shapes far apart, from a machine-learned potential, ±0.4 kJ/mol)

distance (Å): interaction energy (kJ/mol)
- 2.68: -10
- 2.88: -19
- 3.08: -20
- 3.28: -19
- 3.48: -17
- 3.78: -13
- 4.08: -10
- 4.58: -6
- 5.08: -4
- 6.08: -2
- 7.08: -1
- 9.08: 0